Bond lengths and angles (computed, gas phase, atoms numbered as in the SMILES, hydrogens last)

N#Cc1ccc(C[C@@H](O)[C@H](N)O)cc1

bond: length (Å)
N1#C2: 1.158
C2-C3: 1.434
C3:C4: 1.397
C4:C5: 1.386
C5:C6: 1.397
C6-C7: 1.502
C7-C8: 1.526
C8-O9: 1.425
C8-C10: 1.522
C10-N11: 1.439
C10-O12: 1.419
C6:C13: 1.396
C13:C14: 1.389
C14:C3: 1.395

angle: value (degrees)
N1-C2-C3: 179.9
C2-C3-C4: 119.9
C2-C3-C14: 120.0
C4-C3-C14: 120.1
C3-C4-C5: 119.6
C4-C5-C6: 121.0
C5-C6-C7: 120.6
C5-C6-C13: 118.6
C7-C6-C13: 120.7
C6-C7-C8: 111.1
C7-C8-O9: 111.7
C7-C8-C10: 113.1
O9-C8-C10: 105.1
C8-C10-N11: 109.8

N#Cc1ccc(C[C@@H](O)[C@H](O)CC(=O)O)cc1

bond: length (Å)
N1#C2: 1.158
C2-C3: 1.434
C3:C4: 1.396
C4:C5: 1.387
C5:C6: 1.396
C6-C7: 1.502
C7-C8: 1.532
C8-O9: 1.415
C8-C10: 1.523
C10-O11: 1.419
C10-C12: 1.522
C12-C13: 1.500
C13=O14: 1.210
C13-O15: 1.340
C6:C16: 1.396
C16:C17: 1.387
C17:C3: 1.396

angle: value (degrees)
N1-C2-C3: 179.9
C2-C3-C4: 120.0
C2-C3-C17: 119.9
C4-C3-C17: 120.1
C3-C4-C5: 119.7
C4-C5-C6: 121.0
C5-C6-C7: 120.8
C5-C6-C16: 118.7
C7-C6-C16: 120.4
C6-C7-C8: 112.8
C7-C8-O9: 110.3
C7-C8-C10: 112.2
O9-C8-C10: 110.1
C8-C10-O11: 105.9

N#Cc1ccc(C[C@@H](O)[C@@H](O)[SiH3])cc1

bond: length (Å)
N1#C2: 1.158
C2-C3: 1.434
C3:C4: 1.396
C4:C5: 1.386
C5:C6: 1.397
C6-C7: 1.502
C7-C8: 1.529
C8-O9: 1.424
C8-C10: 1.516
C10-O11: 1.433
C10-Si12: 1.901
C6:C13: 1.396
C13:C14: 1.388
C14:C3: 1.395

angle: value (degrees)
N1-C2-C3: 179.9
C2-C3-C4: 119.9
C2-C3-C14: 120.0
C4-C3-C14: 120.1
C3-C4-C5: 119.6
C4-C5-C6: 121.0
C5-C6-C7: 120.6
C5-C6-C13: 118.7
C7-C6-C13: 120.6
C6-C7-C8: 111.3
C7-C8-O9: 111.7
C7-C8-C10: 113.1
O9-C8-C10: 105.6
C8-C10-O11: 110.0